# Computed conformers (isolated molecules, atoms numbered as in the SMILES, hydrogens last, ±0.004 eV)

## C(#C[C@@]12CCO[C@@H]1CSCN2)[C@@H]1SCC[C@H]2CCN[C@H]21

conformer  shape                    ΔE (eV)
1          differs in other angles  0.000
2          differs in other angles  0.031
3          differs in other angles  0.148
4          differs in other angles  0.183
5          differs in other angles  0.241

## OCNC(=S)Nc1ccc(C(F)(F)F)cc1

conformer  shape                                                                                                                    ΔE (eV)
1          H17-O1-C2-N3 70°; O1-C2-N3-C4 -69°; C2-N3-C4-S5 -4°; N3-C4-N6-C7 8°; C4-N6-C7-C8 -141°                                   0.000
2          H17-O1-C2-N3 -71°; O1-C2-N3-C4 71°; C2-N3-C4-S5 3°; N3-C4-N6-C7 1°; C4-N6-C7-C8 -128°                                    0.023
3          H17-O1-C2-N3 -71°; O1-C2-N3-C4 70°; C2-N3-C4-S5 3°; N3-C4-N6-C7 179°; C4-N6-C7-C8 -46°                                   0.099
4          H17-O1-C2-N3 60°; O1-C2-N3-C4 73°; C2-N3-C4-S5 161°; N3-C4-N6-C7 177°; C4-N6-C7-C8 152°; hydrogen bond N6-H···O1 2.05 Å  0.117
5          H17-O1-C2-N3 -70°; O1-C2-N3-C4 71°; C2-N3-C4-S5 4°; N3-C4-N6-C7 175°; C4-N6-C7-C8 45°                                    0.119

## CC(=O)CC(C)=[N+]=[N-]

conformer  shape                               ΔE (eV)
1          C1-C2-C4-C5 82°; C2-C4-C5-C6 72°    0.000
2          C1-C2-C4-C5 177°; C2-C4-C5-C6 -68°  0.013
3          C1-C2-C4-C5 -170°; C2-C4-C5-C6 68°  0.013
4          C1-C2-C4-C5 -102°; C2-C4-C5-C6 71°  0.093

## NCSCC(F)F

conformer  shape                                                                    ΔE (eV)
1          H8-N1-C2-S3 62°; N1-C2-S3-C4 -91°; C2-S3-C4-C5 80°; S3-C4-C5-F6 -73°     0.000
2          H8-N1-C2-S3 169°; N1-C2-S3-C4 -60°; C2-S3-C4-C5 -85°; S3-C4-C5-F6 -174°  0.016
3          H8-N1-C2-S3 65°; N1-C2-S3-C4 167°; C2-S3-C4-C5 80°; S3-C4-C5-F6 -67°     0.033
4          H8-N1-C2-S3 67°; N1-C2-S3-C4 -71°; C2-S3-C4-C5 -87°; S3-C4-C5-F6 -71°    0.067
5          H8-N1-C2-S3 73°; N1-C2-S3-C4 -52°; C2-S3-C4-C5 -69°; S3-C4-C5-F6 67°     0.070

## C=C[C@@H](OC/C=C/S(C)(=O)=O)C(F)F

conformer  shape                                                                                     ΔE (eV)
1          C1-C2-C3-O4 -8°; C2-C3-O4-C5 -84°; C3-O4-C5-C6 168°; O4-C5-C6-C7 -4°; C6-C7-S8-C9 -115°   0.000
2          C1-C2-C3-O4 -9°; C2-C3-O4-C5 -83°; C3-O4-C5-C6 -84°; O4-C5-C6-C7 -9°; C6-C7-S8-C9 -117°   0.002
3          C1-C2-C3-O4 124°; C2-C3-O4-C5 -144°; C3-O4-C5-C6 78°; O4-C5-C6-C7 4°; C6-C7-S8-C9 -117°   0.045
4          C1-C2-C3-O4 126°; C2-C3-O4-C5 -75°; C3-O4-C5-C6 176°; O4-C5-C6-C7 -4°; C6-C7-S8-C9 -115°  0.056
5          C1-C2-C3-O4 129°; C2-C3-O4-C5 -163°; C3-O4-C5-C6 160°; O4-C5-C6-C7 0°; C6-C7-S8-C9 114°   0.105

## C=C[C@@H](OC/C=C\S(C)(=O)=O)C(F)F

conformer  shape                                                                                      ΔE (eV)
1          C1-C2-C3-O4 117°; C2-C3-O4-C5 -89°; C3-O4-C5-C6 -83°; O4-C5-C6-C7 128°; C6-C7-S8-C9 78°    0.000
2          C1-C2-C3-O4 119°; C2-C3-O4-C5 -72°; C3-O4-C5-C6 178°; O4-C5-C6-C7 -173°; C6-C7-S8-C9 110°  0.004
3          C1-C2-C3-O4 -7°; C2-C3-O4-C5 -85°; C3-O4-C5-C6 -74°; O4-C5-C6-C7 146°; C6-C7-S8-C9 -93°    0.007
4          C1-C2-C3-O4 119°; C2-C3-O4-C5 -72°; C3-O4-C5-C6 178°; O4-C5-C6-C7 166°; C6-C7-S8-C9 -113°  0.008
5          C1-C2-C3-O4 132°; C2-C3-O4-C5 -67°; C3-O4-C5-C6 177°; O4-C5-C6-C7 -63°; C6-C7-S8-C9 90°    0.015